Reaction enthalpies from bond strengths (computed, isolated molecules, 298.15 K, bond dissociation enthalpies in kcal/mol, ±0.7 kcal/mol):

Nc1cc(C=O)cc(C(=O)Nc2cc3c(cn2)CCSC3)c1 + hydrogen bromide, Br -> Nc1cc(Br)cc(C=O)c1 + O=CNc1cc2c(cn1)CCSC2; broken C-C in Nc1cc(C=O)cc(C(=O)Nc2cc3c(cn2)CCSC3)c1 101.6, Br-H in hydrogen bromide, Br 87.2; formed C-Br in Nc1cc(Br)cc(C=O)c1 81.3, C-H in O=CNc1cc2c(cn1)CCSC2 94.4; ΔH 188.8 - 175.7 = 13.1 kcal/mol

NCC(=O)c1cccc(C(=O)O)c1 + hydrogen peroxide, OO -> O=C(O)O + NCC(=O)c1cccc(O)c1; broken C-C in NCC(=O)c1cccc(C(=O)O)c1 106.6, O-O in hydrogen peroxide, OO 50.1; formed C-O in O=C(O)O 111.2, C-O in NCC(=O)c1cccc(O)c1 112.0; ΔH 156.7 - 223.2 = -66.5 kcal/mol